## Computed conformers (gas phase, atoms numbered as in the SMILES, hydrogens last, machine-learned potential, ±0.004 eV)

### COc1nc2ccc(Cc3ccccc3)cc2[nH]1

{"conformer": "1", "shape": "C1-O2-C3-N4 0°; C7-C8-C9-C10 -140°; C8-C9-C10-C11 -116°", "delta_e_ev": 0.000}
{"conformer": "2", "shape": "C1-O2-C3-N4 -1°; C7-C8-C9-C10 -126°; C8-C9-C10-C11 -129°", "delta_e_ev": 0.002}
{"conformer": "3", "shape": "C1-O2-C3-N4 -1°; C7-C8-C9-C10 -58°; C8-C9-C10-C11 -56°", "delta_e_ev": 0.011}
{"conformer": "4", "shape": "C1-O2-C3-N4 -1°; C7-C8-C9-C10 52°; C8-C9-C10-C11 -124°", "delta_e_ev": 0.012}
{"conformer": "5", "shape": "C1-O2-C3-N4 1°; C7-C8-C9-C10 75°; C8-C9-C10-C11 -154°", "delta_e_ev": 0.013}

### COc1nc2ccc(Cl)cc2[nH]1

{"conformer": "1", "shape": "C1-O2-C3-N4 0°", "delta_e_ev": 0.000}
{"conformer": "2", "shape": "C1-O2-C3-N4 180°", "delta_e_ev": 0.282}

19
COc1nc2ccc(Cl)cc2[nH]1 conformer 1, 0.000 eV
C -0.525 3.642 0.131
O -0.168 2.707 -0.893
C -0.094 1.450 -0.477
N -0.304 1.000 0.724
C -0.089 -0.372 0.604
C -0.168 -1.370 1.568
C 0.099 -2.678 1.186
C 0.438 -2.974 -0.138
Cl 0.763 -4.623 -0.567
C 0.525 -2.002 -1.125
C 0.254 -0.705 -0.718
N 0.241 0.499 -1.399
H -1.502 3.396 0.538
H -0.540 4.610 -0.356
H 0.212 3.621 0.930
H -0.430 -1.131 2.588
H 0.050 -3.482 1.904
H 0.788 -2.261 -2.139
H 0.451 0.673 -2.363

19
COc1nc2ccc(Cl)cc2[nH]1 conformer 2, 0.282 eV
C 1.492 -2.947 1.433
O 0.241 -2.337 1.712
C -0.060 -1.239 1.020
N -1.174 -0.595 1.176
C -1.082 0.464 0.281
C -1.990 1.484 0.016
C -1.652 2.434 -0.938
C -0.428 2.361 -1.612
Cl -0.054 3.573 -2.796
C 0.499 1.358 -1.373
C 0.137 0.422 -0.415
N 0.786 -0.696 0.081
H 1.542 -3.281 0.396
H 1.556 -3.806 2.089
H 2.317 -2.267 1.652
H -2.931 1.532 0.543
H -2.328 3.242 -1.172
H 1.436 1.327 -1.909
H 1.693 -1.029 -0.185

### COc1nc2ccc(N)cc2[nH]1

{"conformer": "1", "shape": "C1-O2-C3-N4 0°; C7-C8-N9-H18 28°", "delta_e_ev": 0.000}
{"conformer": "2", "shape": "C1-O2-C3-N4 179°; C7-C8-N9-H18 154°", "delta_e_ev": 0.287}

### COc1nc2ccc(NC(C)=O)cc2[nH]1

{"conformer": "1", "shape": "C1-O2-C3-N4 0°; C7-C8-N9-C10 -179°; C8-N9-C10-C11 178°", "delta_e_ev": 0.000}
{"conformer": "2", "shape": "C1-O2-C3-N4 0°; C7-C8-N9-C10 4°; C8-N9-C10-C11 176°", "delta_e_ev": 0.084}
{"conformer": "3", "shape": "C1-O2-C3-N4 0°; C7-C8-N9-C10 122°; C8-N9-C10-C11 2°", "delta_e_ev": 0.123}
{"conformer": "4", "shape": "C1-O2-C3-N4 0°; C7-C8-N9-C10 63°; C8-N9-C10-C11 -1°", "delta_e_ev": 0.123}
{"conformer": "5", "shape": "C1-O2-C3-N4 0°; C7-C8-N9-C10 -62°; C8-N9-C10-C11 1°", "delta_e_ev": 0.125}